Bonds broken and formed, calculated (isolated molecules, 298.15 K, bond dissociation enthalpies in kJ/mol, machine-learned potential, ±1.9 kJ/mol)

C=CCC=NCSC + [H][H] → C=NCSC + C=CC
Broken: C-C in C=CCC=NCSC 318.5, H-H in [H][H] 435.4
Formed: C-H in C=NCSC 408.7, C-H in C=CC 365.6
ΔH = 753.9 - 774.3 = -20.4 kJ/mol